**Calculated proton affinities (gas phase, 298.15 K, from a machine-learned potential, ±1.8 kJ/mol)**

NCNCC=O:

{"ion_formed": "[NH3+]CNCC=O", "atom": "N", "proton_affinity_kj_per_mol": 954}
{"ion_formed": "NC[NH2+]CC=O", "atom": "N", "proton_affinity_kj_per_mol": 935}

NCNCCc1ccccc1:

{"ion_formed": "NC[NH2+]CCc1ccccc1", "atom": "N", "proton_affinity_kj_per_mol": 974}
{"ion_formed": "[NH3+]CNCCc1ccccc1", "atom": "N", "proton_affinity_kj_per_mol": 967}

NCNCO:

{"ion_formed": "[NH3+]CNCO", "atom": "N", "proton_affinity_kj_per_mol": 948}
{"ion_formed": "NC[NH2+]CO", "atom": "N", "proton_affinity_kj_per_mol": 929}